Vibrations, calculated (isolated molecules, harmonic)

CC(=O)[C@@]1(C)S[C@@H]2[C@@H](CNC[C@@H]2Oc2nc[nH]n2)C[C@@H]1S, C13H20N4O2S2

Vibrational wavenumbers, cm⁻¹: 24, 40, 50, 58, 74, 103, 122, 149, 155, 178, 190, 206, 221, 241, 255, 260, 280, 300, 315, 320, 328, 350, 363, 381, 414, 465, 474, 519, 528, 539, 566, 580, 616, 632, 667, 672, 726, 756, 763, 771, 798, 811, 858, 866, 886, 931, 940, 958, 964, 978, 984, 991, 1002, 1031, 1035, 1071, 1086, 1103, 1107, 1114, 1124, 1137, 1166, 1173, 1191, 1197, 1207, 1246, 1261, 1267, 1284, 1299, 1302, 1325, 1332, 1344, 1353, 1360, 1370, 1380, 1391, 1395, 1404, 1409, 1413, 1471, 1484, 1487, 1488, 1495, 1497, 1502, 1507, 1512, 1514, 1592, 1767, 2687, 2985, 3026, 3037, 3045, 3046, 3047, 3058, 3074, 3077, 3095, 3108, 3114, 3119, 3122, 3141, 3164, 3272, 3508, 3685
Zero-point energy: 880.6 kJ/mol
Entropy at 298.15 K (vibrations below 60 cm^-1 counted as 60): 611.6 J/(mol K)
Rotational constants (GHz): 0.408, 0.188, 0.159

CC(=O)[C@@]1(C)S[C@@H]2[C@H](CNC[C@H]2Oc2nc[nH]n2)C[C@@H]1S, C13H20N4O2S2

Vibrational wavenumbers, cm⁻¹: 29, 38, 48, 58, 67, 100, 119, 150, 154, 178, 186, 188, 211, 251, 255, 259, 272, 304, 308, 331, 335, 346, 356, 406, 415, 456, 465, 472, 481, 506, 546, 560, 588, 641, 665, 666, 741, 754, 766, 777, 804, 813, 872, 875, 895, 931, 935, 968, 977, 990, 1000, 1002, 1024, 1041, 1065, 1071, 1093, 1102, 1107, 1118, 1125, 1142, 1167, 1178, 1189, 1191, 1205, 1211, 1254, 1264, 1278, 1303, 1306, 1307, 1331, 1349, 1357, 1365, 1374, 1381, 1388, 1394, 1402, 1409, 1414, 1471, 1483, 1484, 1490, 1492, 1496, 1500, 1508, 1512, 1528, 1582, 1766, 2689, 3005, 3014, 3021, 3030, 3035, 3046, 3048, 3055, 3074, 3085, 3098, 3119, 3119, 3122, 3144, 3165, 3270, 3520, 3687
Zero-point energy: 879.7 kJ/mol
Entropy at 298.15 K (vibrations below 60 cm^-1 counted as 60): 616.2 J/(mol K)
Rotational constants (GHz): 0.471, 0.157, 0.128

C=C[C@@H](CC=O)C(=O)O, C6H8O3

Vibrational wavenumbers, cm⁻¹: 52, 72, 84, 133, 153, 235, 264, 302, 396, 462, 587, 610, 665, 690, 752, 775, 875, 931, 948, 970, 1020, 1063, 1107, 1159, 1174, 1240, 1267, 1315, 1322, 1383, 1415, 1425, 1445, 1460, 1692, 1780, 1811, 2944, 3043, 3084, 3101, 3146, 3156, 3243, 3770
Zero-point energy: 350.0 kJ/mol
Entropy at 298.15 K (vibrations below 60 cm^-1 counted as 60): 406.5 J/(mol K)
Rotational constants (GHz): 2.077, 1.353, 1.027